One bond to hydrogen stretched or pressed, calculated positions (Å) and forces (meV/Å, ±9). Atoms in the order of the SMILES, hydrogens last

molecule,bond,relaxed length (Å),length (Å),"force on H, away from its neighbour (meV/Å)",energy above the relaxed shape (meV)
C(=CCC1CC1)=Cc1cccs1,C6–H20,1.081,1.405,-4663,1023
C=COP(=O)(OC)OC,C9–H17,1.085,1.408,-4646,1018

## C(=CCC1CC1)=Cc1cccs1

atom,x (Å),y (Å),z (Å),Fx (meV/Å),Fy (meV/Å),Fz (meV/Å)
C1,1.135,0.892,0.275,-6,30,-17
C2,1.296,-0.284,0.822,-16,-16,9
C3,1.382,-1.571,0.045,37,28,-28
C4,0.265,-2.512,0.418,197,43,137
C5,0.460,-3.991,0.259,155,-48,111
C6,0.415,-3.379,1.634,3550,293,1823
C7,0.934,2.062,-0.291,21,-11,-8
C8,-0.379,2.620,-0.587,-18,15,4
C9,-0.649,3.831,-1.172,-1,-37,11
C10,-2.041,4.076,-1.322,20,32,-11
C11,-2.802,3.047,-0.848,-29,-18,4
S12,-1.837,1.778,-0.218,13,-9,4
H13,1.339,-0.357,1.905,4,-18,5
H14,2.337,-2.059,0.263,-35,-14,-1
H15,1.362,-1.354,-1.023,-9,7,-14
H16,-0.730,-2.134,0.221,-11,21,51
H17,-0.383,-4.586,-0.057,9,-30,33
H18,1.419,-4.328,-0.107,-23,15,-21
H19,-0.454,-3.565,2.245,187,-5,210
H20,1.626,-3.289,2.341,-4046,-289,-2301
H21,1.785,2.675,-0.567,-7,-4,1
H22,0.128,4.514,-1.482,3,8,1
H23,-2.455,4.971,-1.759,-4,1,-3
H24,-3.875,2.965,-0.835,9,6,0

## C=COP(=O)(OC)OC

atom,x (Å),y (Å),z (Å),Fx (meV/Å),Fy (meV/Å),Fz (meV/Å)
C1,-0.185,3.192,1.195,-11,-45,-6
C2,0.363,2.057,0.786,0,26,5
O3,-0.423,0.933,0.598,-2,-13,-15
P4,0.143,-0.307,-0.209,31,2,86
O5,1.589,-0.474,-0.140,4,-15,-17
O6,-0.714,-1.498,0.347,5,20,-37
C7,-0.331,-2.071,1.606,11,-15,26
O8,-0.471,-0.081,-1.631,-5,-110,-390
C9,-0.035,-0.932,-2.702,-1409,1827,-3068
H10,0.449,4.048,1.361,7,15,1
H11,-1.247,3.275,1.367,15,0,-3
H12,1.417,1.906,0.600,-13,3,1
H13,0.727,-2.325,1.595,-6,2,-2
H14,-0.932,-2.964,1.732,-2,10,-7
H15,-0.538,-1.368,2.410,-3,-3,-2
H16,-0.464,-1.924,-2.582,-161,111,-231
H17,-0.508,-0.343,-3.890,1585,-1988,3889
H18,1.051,-0.990,-2.715,-49,168,-230